Conformers of N#CC[C@@H]1C=C[C@@H](c2ccc(Cl)cc2)C=C1, calculated (isolated molecules, atoms numbered as in the SMILES, hydrogens last, ±0.1 kcal/mol):

conformer	shape	ΔE (kcal/mol)
1	C2-C3-C4-C5 -175°; C6-C7-C8-C9 -115°	0.00
2	C2-C3-C4-C5 62°; C6-C7-C8-C9 -118°	0.11